**Torsional profiles of O=[N+]([O-])CC1CC1, calculated (isolated molecules, the rest relaxed at each angle, atoms numbered as in the SMILES, hydrogens last, from a machine-learned potential, ±0.1 kcal/mol)**

O1-N2-C4-C5 angle (degrees): torsional energy (kcal/mol)
0: 0.6
30: 0.3
60: 0.1
90: 0.1
120: 0.1
150: 0.3
180: 0.6
210: 0.3
240: 0.1
270: 0.1
300: 0.1
330: 0.3